# Geometry and vibrations, computed (isolated molecules, Å, at the energy minimum)

## CC(C)COCOCc1ccc(C#N)cc1, C13H17NO2

33
CC(C)COCOCc1ccc(C#N)cc1
H 1.428 -1.896 1.383
C 0.866 -1.150 -1.867
C -1.822 2.370 -0.231
H 0.161 -3.805 -0.259
C 1.833 -0.171 -2.051
C -0.775 1.519 0.475
C 1.548 -1.413 0.423
H -0.641 -0.291 1.630
O -1.934 -0.528 0.034
H -2.848 -2.249 -0.361
C 2.655 0.193 -0.985
H 1.946 0.320 -3.007
C 0.712 -1.776 -0.633
H -2.829 -1.805 1.381
C -2.258 -1.815 0.450
H 3.155 -0.144 1.076
C -0.058 2.309 1.561
H -0.039 1.182 -0.260
H -2.199 0.548 1.775
H -1.360 3.235 -0.705
H 0.722 1.713 2.037
H 0.212 -1.415 -2.686
H -2.559 2.736 0.487
H 0.407 3.202 1.145
H -2.346 1.797 -0.993
C -0.329 -2.846 -0.428
H -0.954 -2.933 -1.322
O -1.139 -2.621 0.716
C 2.512 -0.431 0.257
C -1.395 0.276 1.079
H -0.759 2.629 2.335
C 3.644 1.217 -1.160
N 4.442 2.045 -1.299

Harmonic vibrations (cm^-1): 34, 41, 49, 56, 70, 111, 142, 166, 185, 210, 223, 257, 274, 295, 345, 358, 401, 406, 426, 447, 469, 507, 548, 563, 633, 654, 701, 750, 828, 853, 855, 858, 924, 933, 948, 963, 975, 991, 992, 1011, 1018, 1041, 1100, 1129, 1155, 1167, 1192, 1196, 1201, 1217, 1219, 1238, 1283, 1293, 1319, 1331, 1344, 1350, 1381, 1399, 1406, 1417, 1429, 1441, 1447, 1493, 1494, 1498, 1510, 1516, 1518, 1521, 1547, 1614, 1660, 2279, 2986, 3023, 3026, 3027, 3029, 3044, 3065, 3087, 3090, 3097, 3103, 3114, 3127, 3185, 3188, 3207, 3209
Zero-point energy: 175.0 kcal/mol
Entropy at 298.15 K (vibrations below 60 cm^-1 counted as 60): 536.8 J/(mol K)
Rotational constants (GHz): 0.686, 0.416, 0.307

## CC(C)COCOCc1ccc([N+](=O)[O-])cc1, C12H17NO4

34
CC(C)COCOCc1ccc([N+](=O)[O-])cc1
C 0.216 -2.095 1.252
H -3.122 0.639 1.237
H 3.791 -0.619 -0.274
H -1.151 0.186 -0.244
H -1.629 0.495 2.164
H 2.557 2.268 -1.538
C -0.086 -2.447 -1.132
H -0.643 -2.911 -1.931
H 0.504 1.300 1.210
H 2.228 2.997 0.073
O -1.956 -3.666 1.624
O 0.782 1.800 -0.776
O -2.173 -4.051 -0.497
C -2.150 1.096 1.418
H -2.334 2.979 -0.594
H 1.845 -0.815 1.797
C 0.996 -1.612 -1.380
H -1.540 2.040 -1.862
H -3.065 1.479 -1.165
C -0.460 -2.666 0.184
C -1.351 1.196 0.126
H 1.287 -1.406 -2.401
N -1.617 -3.527 0.457
C 2.119 2.107 -0.551
C 1.694 -1.019 -0.332
C -0.009 1.837 0.408
H -0.109 -2.299 2.260
H -0.141 2.881 0.720
H 2.957 0.079 -1.669
C 1.302 -1.275 0.983
H -2.323 2.087 1.843
C 2.877 -0.122 -0.597
O 2.822 1.096 0.127
C -2.116 1.967 -0.941

Harmonic vibrations (cm^-1): 32, 35, 41, 50, 64, 73, 117, 160, 185, 207, 218, 239, 257, 286, 310, 342, 358, 406, 417, 425, 446, 471, 512, 531, 623, 638, 661, 706, 757, 814, 852, 853, 866, 876, 924, 933, 949, 964, 984, 991, 999, 1011, 1020, 1036, 1100, 1121, 1133, 1155, 1167, 1192, 1195, 1201, 1216, 1235, 1283, 1295, 1326, 1336, 1346, 1350, 1380, 1385, 1399, 1407, 1417, 1428, 1442, 1452, 1492, 1494, 1497, 1510, 1516, 1518, 1521, 1535, 1584, 1650, 1656, 2986, 3023, 3027, 3028, 3029, 3040, 3065, 3088, 3090, 3098, 3103, 3114, 3128, 3188, 3192, 3231, 3233
Zero-point energy: 177.6 kcal/mol
Entropy at 298.15 K (vibrations below 60 cm^-1 counted as 60): 552.9 J/(mol K)
Rotational constants (GHz): 0.651, 0.336, 0.266

## CC(C)COCOCc1cccs1, C10H16O2S

29
CC(C)COCOCc1cccs1
H 0.209 2.308 -0.040
H -1.105 1.404 3.349
H 1.697 2.094 2.070
H -2.352 1.055 -2.131
O -0.440 0.534 -2.679
H 1.373 0.794 3.214
C -0.259 -2.222 -0.543
C 0.151 -1.619 -1.699
C 0.023 1.232 0.085
C 0.810 -2.814 0.184
H -0.793 2.758 2.263
C -0.015 0.873 1.556
C 2.015 -2.644 -0.436
H 2.983 -2.986 -0.113
C 1.373 1.054 2.156
H -0.452 -1.200 -3.706
H 0.823 0.686 -0.420
S 1.852 -1.776 -1.902
H -0.288 -0.184 1.617
H -1.289 -2.217 -0.219
H -2.042 1.576 1.860
C -0.680 -0.869 -2.694
C -1.315 1.247 -1.847
H 0.691 -3.337 1.120
O -1.231 0.904 -0.501
H -1.734 -1.075 -2.491
H -1.057 2.297 -2.005
H 2.107 0.427 1.651
C -1.055 1.698 2.301

Harmonic vibrations (cm^-1): 28, 40, 48, 60, 80, 149, 169, 207, 226, 248, 257, 302, 352, 358, 406, 446, 463, 508, 570, 616, 655, 695, 712, 764, 843, 853, 873, 915, 925, 932, 937, 962, 989, 995, 1011, 1064, 1091, 1099, 1156, 1164, 1188, 1200, 1208, 1218, 1261, 1282, 1311, 1333, 1346, 1379, 1390, 1402, 1405, 1416, 1430, 1445, 1478, 1491, 1495, 1498, 1510, 1512, 1519, 1523, 1581, 2976, 3022, 3026, 3027, 3031, 3040, 3064, 3080, 3097, 3098, 3102, 3113, 3128, 3209, 3224, 3253
Zero-point energy: 155.1 kcal/mol
Entropy at 298.15 K (vibrations below 60 cm^-1 counted as 60): 497.9 J/(mol K)
Rotational constants (GHz): 0.885, 0.559, 0.408

## CCCOCOCC(=O)O, C6H12O4

22
CCCOCOCC(=O)O
O 0.426 0.465 -0.108
C 0.496 -3.180 0.982
H -0.730 -1.444 1.014
O -0.099 -3.753 2.048
H 0.621 3.702 -0.819
O 0.052 -1.701 -0.888
C -0.463 -2.228 0.301
C 0.993 -0.672 -0.678
C 0.104 3.361 0.078
H 0.558 -4.338 2.447
H -0.306 4.235 0.582
H -1.732 2.840 -0.930
H -1.283 0.474 -1.270
H 0.074 1.424 -1.896
H -1.522 2.052 0.623
H 0.839 2.901 0.735
C -0.994 2.369 -0.278
H 1.398 -0.460 -1.668
H -1.369 -2.779 0.057
C -0.467 1.142 -0.985
H 1.778 -1.000 0.001
O 1.626 -3.410 0.652

Harmonic vibrations (cm^-1): 27, 38, 62, 66, 128, 155, 206, 262, 292, 306, 381, 477, 481, 513, 629, 648, 663, 767, 872, 894, 927, 950, 974, 1044, 1082, 1112, 1133, 1160, 1181, 1185, 1220, 1278, 1299, 1316, 1326, 1342, 1384, 1417, 1418, 1430, 1448, 1479, 1486, 1504, 1517, 1525, 1531, 1836, 2994, 3040, 3041, 3045, 3053, 3064, 3083, 3113, 3118, 3127, 3133, 3775
Zero-point energy: 117.2 kcal/mol
Entropy at 298.15 K (vibrations below 60 cm^-1 counted as 60): 446.9 J/(mol K)
Rotational constants (GHz): 3.180, 0.512, 0.498

## CCCOCOCCOC, C7H16O3

26
CCCOCOCCOC
C -0.080 -1.332 -0.843
C 0.712 1.910 0.601
C 0.683 2.283 2.065
H -0.219 -1.221 0.233
C 2.063 2.590 2.625
H -3.844 -2.560 -1.274
C 1.585 0.314 -0.878
O -1.826 -2.902 -0.960
H 2.322 -0.493 -0.882
C -1.393 -1.677 -1.502
H -3.006 -3.428 -2.579
H -2.126 -0.885 -1.309
O 1.480 0.722 0.452
H 1.910 1.141 -1.513
H -1.259 -1.755 -2.587
H 2.714 1.722 2.543
H 2.006 2.877 3.674
H 2.528 3.412 2.078
C -3.067 -3.297 -1.495
H -3.331 -4.244 -1.034
H 0.223 1.466 2.623
H -0.298 1.748 0.220
H 1.174 2.710 0.009
H 0.647 -2.131 -1.017
O 0.374 -0.122 -1.424
H 0.029 3.151 2.175

Harmonic vibrations (cm^-1): 23, 34, 44, 87, 110, 123, 136, 186, 223, 236, 266, 301, 376, 389, 459, 516, 651, 767, 838, 896, 928, 953, 975, 1027, 1081, 1087, 1129, 1137, 1164, 1168, 1180, 1182, 1193, 1216, 1241, 1244, 1278, 1303, 1313, 1334, 1371, 1384, 1417, 1424, 1442, 1456, 1485, 1486, 1500, 1504, 1513, 1514, 1517, 1527, 1532, 1540, 2986, 2990, 2998, 3017, 3024, 3031, 3039, 3040, 3052, 3062, 3082, 3084, 3084, 3112, 3132, 3142
Zero-point energy: 146.2 kcal/mol
Entropy at 298.15 K (vibrations below 60 cm^-1 counted as 60): 471.9 J/(mol K)
Rotational constants (GHz): 2.967, 0.428, 0.398

## CCCOCOCF, C5H11FO2

19
CCCOCOCF
O -0.891 0.290 0.086
H 0.917 1.151 -1.636
H 1.878 -0.327 -1.688
H -0.123 -1.588 -2.531
F 0.334 1.780 3.208
C -1.211 0.130 1.427
H -1.917 -0.687 1.577
H -1.080 -0.117 -2.466
H -1.459 -1.599 -0.504
H 1.001 1.314 1.388
C -0.239 -0.638 -2.006
O -0.085 -0.213 2.218
H 1.269 0.381 -3.182
C -0.587 -0.939 -0.567
C 1.030 0.192 -2.137
C 0.819 0.817 2.341
H 0.250 -1.429 -0.063
H -1.632 1.076 1.763
H 1.726 0.407 2.773

Harmonic vibrations (cm^-1): 32, 46, 81, 140, 178, 210, 282, 305, 375, 477, 575, 640, 766, 897, 924, 954, 966, 1025, 1084, 1096, 1134, 1171, 1182, 1199, 1236, 1280, 1303, 1319, 1345, 1383, 1416, 1423, 1436, 1458, 1487, 1504, 1517, 1524, 1531, 1539, 3005, 3040, 3043, 3054, 3056, 3071, 3088, 3116, 3127, 3131, 3154
Zero-point energy: 103.4 kcal/mol
Entropy at 298.15 K (vibrations below 60 cm^-1 counted as 60): 402.9 J/(mol K)
Rotational constants (GHz): 3.979, 0.946, 0.845